Computed acidities (isolated molecules, 298.15 K, ±2 kJ/mol)

Oc1cccc(S)c1:

{"ion_formed": "Oc1cccc([S-])c1", "atom": "S", "deprotonation_enthalpy_kj_per_mol": 1414}
{"ion_formed": "[O-]c1cccc(S)c1", "atom": "O", "deprotonation_enthalpy_kj_per_mol": 1439}

CCOC(=O)C(O)OC:

{"ion_formed": "CCOC(=O)C([O-])OC", "atom": "O", "deprotonation_enthalpy_kj_per_mol": 1502}
{"ion_formed": "CCOC(=O)[C-](O)OC", "atom": "C", "deprotonation_enthalpy_kj_per_mol": 1574}

O=[N+]([O-])NC1CC(c2ccccc2)CO1:

{"ion_formed": "O=[N+]([O-])[N-]C1CC(c2ccccc2)CO1", "atom": "N", "deprotonation_enthalpy_kj_per_mol": 1407}

CC(=O)NCOC(=O)c1cccc(C(C)C)c1:

{"ion_formed": "CC(=O)[N-]COC(=O)c1cccc(C(C)C)c1", "atom": "N", "deprotonation_enthalpy_kj_per_mol": 1474}
{"ion_formed": "[CH2-]C(=O)NCOC(=O)c1cccc(C(C)C)c1", "atom": "C", "deprotonation_enthalpy_kj_per_mol": 1542}